# Isomers (computed, gas phase, 298.15 K, ±0.3 kcal/mol)

## C9H14F3N

isomer: ΔH relative to the lowest isomer listed (kcal/mol)
FC(F)(F)[C@@H]1NCC[C@@H]2CCC[C@H]21: 0.0
FC(F)(F)[C@@H]1NCC[C@H]2CCC[C@H]21: 0.4
FC(F)(F)[C@@H]1NCC[C@@H]2CCC[C@@H]21: 0.4
FC(F)(F)[C@@H]1NCC[C@H]2CCC[C@@H]21: 4.7

## C20H26FN3

C[C@@H](c1nccc2ccccc12)[C@@H]1C[C@H]2CCC[C@@]2(F)CN1CN: 0.0
C[C@@H](c1nccc2ccccc12)[C@@H]1C[C@@H]2CCC[C@]2(F)CN1CN: 0.0
C[C@@H](c1nccc2ccccc12)[C@H]1C[C@@H]2CCC[C@@]2(F)CN1CN: 0.4
C[C@@H](c1nccc2ccccc12)[C@@H]1C[C@@H]2CCC[C@@]2(F)CN1CN: 2.4

## C11H10

C#C[C@@H]1C[C@H]1c1ccccc1: 0.0
C#C[C@@H]1C[C@@H]1c1ccccc1: 0.4

## C16H27ClN2O

O=C(C1CCCCCC1)[C@@H]1CN[C@H]2CCCN[C@]2(Cl)C1: 0.0
O=C(C1CCCCCC1)[C@@H]1CN[C@H]2CCCN[C@@]2(Cl)C1: 1.5
O=C(C1CCCCCC1)[C@@H]1CN[C@@H]2CCCN[C@@]2(Cl)C1: 7.1
O=C(C1CCCCCC1)[C@@H]1CN[C@@H]2CCCN[C@]2(Cl)C1: 8.0